Computed bond lengths and angles (isolated molecules, atoms numbered as in the SMILES, hydrogens last)

C[C@@H](NNc1cnno1)[Si](C)(C)C:

bond	length (Å)
C1-C2	1.524
C2-N3	1.471
N3-N4	1.412
N4-C5	1.361
C5:C6	1.371
C6:N7	1.369
N7:N8	1.241
N8:O9	1.498
C2-Si10	1.896
Si10-C11	1.865
Si10-C12	1.872
Si10-C13	1.866
O9:C5	1.319
C1-H14	1.090
C1-H15	1.090
C1-H16	1.090
C2-H17	1.101
N3-H18	1.015
N4-H19	1.007
C6-H20	1.072
C11-H21	1.091
C11-H22	1.090
C11-H23	1.090
C12-H24	1.092
C12-H25	1.091
C12-H26	1.092
C13-H27	1.091
C13-H28	1.091
C13-H29	1.090

angle	value (degrees)
C1-C2-N3	109.4
C1-C2-Si10	112.3
N3-C2-Si10	109.5
C2-N3-N4	112.1
N3-N4-C5	117.8
N4-C5-C6	131.8
N4-C5-O9	118.2
C6-C5-O9	110.0
C5-C6-N7	106.0
C6-N7-N8	112.8
N7-N8-O9	106.5
N8-O9-C5	104.7
C2-Si10-C11	109.9
C2-Si10-C12	108.5

CO/C=C/C=C\C=C/CC(=O)O:

bond	length (Å)
C1-O2	1.416
O2-C3	1.347
C3=C4	1.344
C4-C5	1.447
C5=C6	1.351
C6-C7	1.449
C7=C8	1.343
C8-C9	1.498
C9-C10	1.504
C10=O11	1.202
C10-O12	1.350
C1-H13	1.084
C1-H14	1.091
C1-H15	1.091
C3-H16	1.082
C4-H17	1.079
C5-H18	1.084
C6-H19	1.082
C7-H20	1.082
C8-H21	1.081
C9-H22	1.091
C9-H23	1.094
O12-H24	0.965

angle	value (degrees)
C1-O2-C3	116.0
O2-C3-C4	127.8
C3-C4-C5	120.1
C4-C5-C6	126.6
C5-C6-C7	125.6
C6-C7-C8	124.7
C7-C8-C9	124.2
C8-C9-C10	113.0
C9-C10-O11	126.6
C9-C10-O12	110.9
O11-C10-O12	122.5

NCc1cc2cnc(O)cc2[nH]1:

bond	length (Å)
N1-C2	1.465
C2-C3	1.490
C3:C4	1.363
C4:C5	1.438
C5:C6	1.390
C6:N7	1.333
N7:C8	1.335
C8-O9	1.355
C8:C10	1.386
C10:C11	1.389
C11:N12	1.365
N12:C3	1.386
C11:C5	1.415
N1-H13	1.010
N1-H14	1.012
C2-H15	1.092
C2-H16	1.093
C4-H17	1.076
C6-H18	1.083
O9-H19	0.963
C10-H20	1.079
N12-H21	1.004

angle	value (degrees)
N1-C2-C3	109.6
C2-C3-C4	131.4
C2-C3-N12	119.2
C4-C3-N12	109.4
C3-C4-C5	106.8
C4-C5-C6	135.6
C4-C5-C11	107.0
C6-C5-C11	117.4
C5-C6-N7	122.3
C6-N7-C8	118.4
N7-C8-O9	116.1
N7-C8-C10	125.6
O9-C8-C10	118.2
C8-C10-C11	115.0

c1ccc(-c2ccc([C@@H]3CO3)[nH]2)cc1:

bond	length (Å)
C1:C2	1.390
C2:C3	1.390
C3:C4	1.398
C4-C5	1.459
C5:C6	1.381
C6:C7	1.419
C7:C8	1.375
C8-C9	1.470
C9-C10	1.467
C10-O11	1.432
C8:N12	1.367
C4:C13	1.399
C13:C14	1.387
C14:C1	1.392
N12:C5	1.374
O11-C9	1.435
C1-H15	1.080
C2-H16	1.081
C3-H17	1.082
C6-H18	1.076
C7-H19	1.076
C9-H20	1.083
C10-H21	1.083
C10-H22	1.082
N12-H23	1.005
C13-H24	1.081
C14-H25	1.081

angle	value (degrees)
C2-C1-C14	119.4
C1-C2-C3	120.3
C2-C3-C4	120.8
C3-C4-C5	121.5
C3-C4-C13	118.4
C5-C4-C13	120.1
C4-C5-C6	130.8
C4-C5-N12	122.2
C6-C5-N12	107.0
C5-C6-C7	107.8
C6-C7-C8	107.1
C7-C8-C9	131.9
C7-C8-N12	107.9
C9-C8-N12	120.1

CC(C)C/C=C\c1cccc([N+](=O)[O-])c1:

bond	length (Å)
C1-C2	1.524
C2-C3	1.522
C2-C4	1.537
C4-C5	1.497
C5=C6	1.342
C6-C7	1.471
C7:C8	1.401
C8:C9	1.389
C9:C10	1.389
C10:C11	1.385
C11-N12	1.470
N12=O13	1.223
N12-O14	1.222
C11:C15	1.385
C15:C7	1.397
C1-H16	1.089
C1-H17	1.090
C1-H18	1.092
C2-H19	1.095
C3-H20	1.090
C3-H21	1.090
C3-H22	1.092
C4-H23	1.094
C4-H24	1.091
C5-H25	1.084
C6-H26	1.084
C8-H27	1.082
C9-H28	1.080
C10-H29	1.078
C15-H30	1.077

angle	value (degrees)
C1-C2-C3	110.9
C1-C2-C4	111.3
C3-C2-C4	109.9
C2-C4-C5	113.9
C4-C5-C6	127.5
C5-C6-C7	127.8
C6-C7-C8	119.0
C6-C7-C15	122.9
C8-C7-C15	118.1
C7-C8-C9	121.5
C8-C9-C10	120.4
C9-C10-C11	117.6
C10-C11-N12	118.8
C10-C11-C15	123.0